Conformers (computed, gas phase, atoms numbered as in the SMILES, hydrogens last, from a machine-learned potential, ±0.4 kJ/mol):

**COCC/N=C(/CC(=O)O)OC**

| conformer | shape | relative energy (kJ/mol) |
| --- | --- | --- |
| 1 | C1-O2-C3-C4 -176°; O2-C3-C4-N5 67°; C3-C4-N5-C6 -175°; N5-C6-C7-C8 -4°; C6-C7-C8-O9 -179°; hydrogen bond O10-H···N5 1.67 Å | 0.0 |
| 2 | C1-O2-C3-C4 -78°; O2-C3-C4-N5 78°; C3-C4-N5-C6 -176°; N5-C6-C7-C8 -2°; C6-C7-C8-O9 -177°; hydrogen bond O10-H···N5 1.67 Å | 5.6 |
| 3 | C1-O2-C3-C4 -72°; O2-C3-C4-N5 -59°; C3-C4-N5-C6 -179°; N5-C6-C7-C8 1°; C6-C7-C8-O9 -178°; hydrogen bond O10-H···N5 1.68 Å | 6.6 |

**CSC/N=C/CF**

| conformer | shape | relative energy (kJ/mol) |
| --- | --- | --- |
| 1 | C1-S2-C3-N4 -67°; S2-C3-N4-C5 -112°; N4-C5-C6-F7 139° | 0.0 |
| 2 | C1-S2-C3-N4 -68°; S2-C3-N4-C5 -118°; N4-C5-C6-F7 -140° | 1.0 |
| 3 | C1-S2-C3-N4 65°; S2-C3-N4-C5 114°; N4-C5-C6-F7 -1° | 7.7 |